Electron affinities of radicals (calculated, gas phase, 298.15 K, ±0.4 kcal/mol)

| radical | anion | electron affinity (kcal/mol) |
| --- | --- | --- |
| C=CC[NH] | C=CC[NH-] | 19.8 |
| C=CC[O] | C=CC[O-] | 45.3 |
| C=C[NH] | C=C[NH-] | 27.3 |
| C=CO[O] | C=CO[O-] | 40.8 |
| C=CP([O])(=O)O | C=CP(=O)([O-])O | 98.3 |